Electron affinities of radicals (calculated, isolated molecules, 298.15 K, from a machine-learned potential, ±2 kJ/mol):

radical: anion, electron affinity (kJ/mol)
CN([CH]C=O)C(=O)CC#N: CN([CH-]C=O)C(=O)CC#N, 259.8
CN(CC=O)C(=O)[CH]C#N: CN(CC=O)C(=O)[CH-]C#N, 278.3